Bond dissociation enthalpies, calculated (isolated molecules, 298.15 K, some bonds left out, from a machine-learned potential, ±3 kJ/mol)

NC(=O)c1c[nH]nn1:

| bond | radicals formed | bond dissociation enthalpy (kJ/mol) |
| --- | --- | --- |
| C-N | [NH2] + O=[C]c1c[nH]nn1 | 436 |
| N-H | NC(=O)C1=C[N]N=N1 + [H] | 460 |
| C-C | N[C]=O + [c]1c[nH]nn1 | 466 |
| C-H | NC(=O)c1[c][nH]nn1 + [H] | 515 |

NC(=O)c1cc(C(=O)OC=NO)ncn1:

| bond | radicals formed | bond dissociation enthalpy (kJ/mol) |
| --- | --- | --- |
| N-O | [N]=COC(=O)c1cc(C(N)=O)ncn1 + [OH] | 270 |
| C-O | NC(=O)c1cc([C]=O)ncn1 + [O]C=NO | 286 |
| O-H | NC(=O)c1cc(C(=O)OC=N[O])ncn1 + [H] | 365 |
| C-O | NC(=O)c1cc(C([O])=O)ncn1 + [CH]=NO | 400 |
| C-C | N[C]=O + O=C(OC=NO)c1c[c]ncn1 | 411 |
| C-C | NC(=O)c1c[c]ncn1 + O=[C]OC=NO | 415 |
| C-H | NC(=O)c1cc(C(=O)OC=NO)n[c]n1 + [H] | 460 |
| C-H | NC(=O)c1[c]c(C(=O)OC=NO)ncn1 + [H] | 494 |

NC(=O)c1cc(C(CS)C2CNCO2)c(C(=O)O)cc1S:

| bond | radicals formed | bond dissociation enthalpy (kJ/mol) |
| --- | --- | --- |
| C-C | NC(=O)c1cc([CH]C2CNCO2)c(C(=O)O)cc1S + [CH2]S | 298 |
| C-S | [CH2]C(c1cc(C(N)=O)c(S)cc1C(=O)O)C1CNCO1 + [SH] | 310 |
| C-C | NC(=O)c1cc([CH]CS)c(C(=O)O)cc1S + [CH]1CNCO1 | 310 |
| S-H | NC(=O)c1cc(C(CS)C2CNCO2)c(C(=O)O)cc1[S] + [H] | 343 |
| C-S | NC(=O)c1[c]cc(C(=O)O)c(C(CS)C2CNCO2)c1 + [SH] | 363 |
| S-H | NC(=O)c1cc(C(C[S])C2CNCO2)c(C(=O)O)cc1S + [H] | 364 |
| C-H | NC(=O)c1cc([C](CS)C2CNCO2)c(C(=O)O)cc1S + [H] | 371 |
| C-H | NC(=O)c1cc(C([CH]S)C2CNCO2)c(C(=O)O)cc1S + [H] | 385 |
| C-H | NC(=O)c1cc(C(CS)[C]2CNCO2)c(C(=O)O)cc1S + [H] | 387 |
| C-H | NC(=O)c1cc(C(CS)C2CN[CH]O2)c(C(=O)O)cc1S + [H] | 389 |
| N-H | NC(=O)c1cc(C(CS)C2C[N]CO2)c(C(=O)O)cc1S + [H] | 390 |
| C-H | NC(=O)c1cc(C(CS)C2[CH]NCO2)c(C(=O)O)cc1S + [H] | 398 |
| C-N | [NH2] + O=[C]c1cc(C(CS)C2CNCO2)c(C(=O)O)cc1S | 415 |
| C-C | N[C]=O + O=C(O)c1cc(S)[c]cc1C(CS)C1CNCO1 | 417 |
| C-C | NC(=O)c1c[c]c(C(=O)O)cc1S + SC[CH]C1CNCO1 | 422 |
| C-C | NC(=O)c1cc(C(CS)C2CNCO2)[c]cc1S + O=[C]O | 426 |
| C-O | NC(=O)c1cc(C(CS)C2CNCO2)c([C]=O)cc1S + [OH] | 445 |
| O-H | NC(=O)c1cc(C(CS)C2CNCO2)c(C([O])=O)cc1S + [H] | 450 |
| C-H | NC(=O)c1[c]c(C(CS)C2CNCO2)c(C(=O)O)cc1S + [H] | 452 |
| N-H | [NH]C(=O)c1cc(C(CS)C2CNCO2)c(C(=O)O)cc1S + [H] | 471 |
| C-H | NC(=O)c1cc(C(CS)C2CNCO2)c(C(=O)O)[c]c1S + [H] | 476 |

NC(=O)c1cc(Cl)c(CCc2cccnc2)nc1CO:

| bond | radicals formed | bond dissociation enthalpy (kJ/mol) |
| --- | --- | --- |
| C-C | [CH2]c1nc(CO)c(C(N)=O)cc1Cl + [CH2]c1cccnc1 | 301 |
| C-H | NC(=O)c1cc(Cl)c(CCc2cccnc2)nc1[CH]O + [H] | 353 |
| C-O | [CH2]c1nc(CCc2cccnc2)c(Cl)cc1C(N)=O + [OH] | 375 |
| C-H | NC(=O)c1cc(Cl)c([CH]Cc2cccnc2)nc1CO + [H] | 379 |
| C-H | NC(=O)c1cc(Cl)c(C[CH]c2cccnc2)nc1CO + [H] | 399 |
| C-Cl | NC(=O)c1c[c]c(CCc2cccnc2)nc1CO + [Cl] | 403 |
| C-C | NC(=O)c1[c]nc(CCc2cccnc2)c(Cl)c1 + [CH2]O | 417 |
| C-N | [NH2] + O=[C]c1cc(Cl)c(CCc2cccnc2)nc1CO | 432 |
| C-C | N[C]=O + OCc1[c]cc(Cl)c(CCc2cccnc2)n1 | 438 |
| C-C | NC(=O)c1cc(Cl)[c]nc1CO + [CH2]Cc1cccnc1 | 449 |
| C-H | NC(=O)c1cc(Cl)c(CCc2[c]nccc2)nc1CO + [H] | 451 |
| C-H | NC(=O)c1cc(Cl)c(CCc2cc[c]nc2)nc1CO + [H] | 455 |
| C-C | [CH2]Cc1nc(CO)c(C(N)=O)cc1Cl + [c]1cccnc1 | 457 |
| O-H | NC(=O)c1cc(Cl)c(CCc2cccnc2)nc1C[O] + [H] | 468 |
| C-H | NC(=O)c1cc(Cl)c(CCc2[c]ccnc2)nc1CO + [H] | 469 |
| C-H | NC(=O)c1cc(Cl)c(CCc2c[c]cnc2)nc1CO + [H] | 475 |
| N-H | [NH]C(=O)c1cc(Cl)c(CCc2cccnc2)nc1CO + [H] | 481 |
| C-H | NC(=O)c1[c]c(Cl)c(CCc2cccnc2)nc1CO + [H] | 485 |

NC(=O)c1cc(Cl)cc(C(=O)N(C(=O)O)c2nnn[nH]2)c1:

| bond | radicals formed | bond dissociation enthalpy (kJ/mol) |
| --- | --- | --- |
| C-N | NC(=O)c1cc(Cl)cc([C]=O)c1 + O=C(O)[N]c1nnn[nH]1 | 351 |
| C-N | NC(=O)c1cc(Cl)cc(C(=O)[N]c2nnn[nH]2)c1 + O=[C]O | 356 |
| C-Cl | NC(=O)c1c[c]cc(C(=O)N(C(=O)O)c2nnn[nH]2)c1 + [Cl] | 403 |
| C-N | [NH2] + O=[C]c1cc(Cl)cc(C(=O)N(C(=O)O)c2nnn[nH]2)c1 | 418 |
| C-C | N[C]=O + O=C(O)N(C(=O)c1c[c]cc(Cl)c1)c1nnn[nH]1 | 423 |
| C-C | NC(=O)c1c[c]cc(Cl)c1 + O=[C]N(C(=O)O)c1nnn[nH]1 | 424 |
| N-H | NC(=O)c1cc(Cl)cc(C(=O)N(C(=O)O)C2=NN=N[N]2)c1 + [H] | 449 |
| N-H | [NH]C(=O)c1cc(Cl)cc(C(=O)N(C(=O)O)c2nnn[nH]2)c1 + [H] | 466 |
| C-H | NC(=O)c1[c]c(C(=O)N(C(=O)O)c2nnn[nH]2)cc(Cl)c1 + [H] | 467 |
| C-O | NC(=O)c1cc(Cl)cc(C(=O)N([C]=O)c2nnn[nH]2)c1 + [OH] | 472 |
| C-H | NC(=O)c1[c]c(Cl)cc(C(=O)N(C(=O)O)c2nnn[nH]2)c1 + [H] | 474 |
| O-H | NC(=O)c1cc(Cl)cc(C(=O)N(C([O])=O)c2nnn[nH]2)c1 + [H] | 478 |
| C-N | NC(=O)c1cc(Cl)cc(C(=O)[N]C(=O)O)c1 + [c]1nnn[nH]1 | 486 |
| C-H | NC(=O)c1cc(Cl)[c]c(C(=O)N(C(=O)O)c2nnn[nH]2)c1 + [H] | 488 |

NC(=O)c1cc(NC(=O)c2nnns2)n[nH]1:

| bond | radicals formed | bond dissociation enthalpy (kJ/mol) |
| --- | --- | --- |
| C-N | [NH]c1cc(C(N)=O)[nH]n1 + O=[C]c1nnns1 | 388 |
| N-H | NC(=O)C1=CC(NC(=O)c2nnns2)=N[N]1 + [H] | 422 |
| C-N | [NH2] + O=[C]c1cc(NC(=O)c2nnns2)n[nH]1 | 428 |
| N-H | NC(=O)c1cc([N]C(=O)c2nnns2)n[nH]1 + [H] | 439 |
| C-C | NC(=O)c1cc(N[C]=O)n[nH]1 + [c]1nnns1 | 441 |
| C-C | N[C]=O + O=C(Nc1c[c][nH]n1)c1nnns1 | 461 |
| N-H | [NH]C(=O)c1cc(NC(=O)c2nnns2)n[nH]1 + [H] | 474 |
| C-H | NC(=O)c1[c]c(NC(=O)c2nnns2)n[nH]1 + [H] | 508 |